Effects of one substituent, computed (isolated molecules, 298.15 K, from a machine-learned potential, ±0.5 kcal/mol)

Bond dissociation enthalpy

substituent: molecule | product | bond dissociation enthalpy (kcal/mol)
difluoromethyl: CS(=O)CC(=S)OCC(F)F | CS(=O)C[C]=S + [O]CC(F)F | 93.5
propargyl: C#CCCOC(=S)CS(C)=O | C#CCC[O] + CS(=O)C[C]=S | 93.8
H: COC(=S)CS(C)=O | C[O] + CS(=O)C[C]=S | 94.3
amino: CS(=O)CC(=S)OCN | CS(=O)C[C]=S + NC[O] | 94.7
methoxycarbonyl: COC(=O)COC(=S)CS(C)=O | COC(=O)C[O] + CS(=O)C[C]=S | 95.3
4-cyanophenyl: CS(=O)CC(=S)OCc1ccc(C#N)cc1 | CS(=O)C[C]=S + N#Cc1ccc(C[O])cc1 | 96.0

substituent: molecule | product | bond dissociation enthalpy (kcal/mol)
ethyl: CCc1cccc(OC)c1 | CCc1c[c]cc(OC)c1 + [H] | 112.2
methyl: COc1cccc(C)c1 | COc1c[c]cc(C)c1 + [H] | 112.3
phenyl: COc1cccc(-c2ccccc2)c1 | COc1c[c]cc(-c2ccccc2)c1 + [H] | 112.5
mercapto: COc1cccc(S)c1 | COc1c[c]cc(S)c1 + [H] | 112.5
hydroxymethyl: COc1cccc(CO)c1 | COc1c[c]cc(CO)c1 + [H] | 112.6
ethynyl: C#Cc1cccc(OC)c1 | C#Cc1c[c]cc(OC)c1 + [H] | 112.9
formyl: COc1cccc(C=O)c1 | COc1c[c]cc(C=O)c1 + [H] | 113.0
cyano: COc1cccc(C#N)c1 | COc1c[c]cc(C#N)c1 + [H] | 113.3

Hydrogenation of the C#C bond to C=C with [H][H]

substituent: molecule | product | reaction enthalpy (kcal/mol)
cyano: CC#CCC#N | CC=CCC#N | -42.1
acetoxy: CC#CCOC(C)=O | CC=CCOC(C)=O | -41.1
acetyl: CC#CCC(C)=O | CC=CCC(C)=O | -38.9
fluoromethyl: CC#CCCF | CC=CCCF | -38.4
cyclopropyl: CC#CCC1CC1 | CC=CCC1CC1 | -38.4
methyl: CC#CCC | CC=CCC | -38.3
aminomethyl: CC#CCCN | CC=CCCN | -38.1
H: CC#CC | CC=CC | -38.1